Computed positions (Å) and forces (kJ/mol/Å, ±0.9), distorted molecules. Atoms in the order of the SMILES, hydrogens last

CC(O)=[N+]=[N-]

Energy above the relaxed shape: 87.4 kJ/mol

atom,x (Å),y (Å),z (Å),Fx (kJ/mol/Å),Fy (kJ/mol/Å),Fz (kJ/mol/Å)
C1,1.103,-0.286,-0.037,-161.2,618.8,344.7
C2,-0.340,0.152,0.115,-88.1,-237.4,-518.4
O3,-0.932,0.878,1.045,-103.0,-44.4,337.7
N4,-1.106,0.006,-1.019,354.6,69.4,517.3
N5,-1.754,-0.140,-1.909,-227.9,-48.6,-324.3
H6,1.349,-0.783,0.824,89.1,-161.0,180.3
H7,1.337,-0.750,-0.872,74.4,-209.9,-370.7
H8,1.649,0.724,0.050,-4.8,-147.6,-39.6
H9,-1.303,0.230,1.734,66.8,160.5,-126.7

C=C[C@H](CO)O/C=C/CN

Energy above the relaxed shape: 124.0 kJ/mol

atom,x (Å),y (Å),z (Å),Fx (kJ/mol/Å),Fy (kJ/mol/Å),Fz (kJ/mol/Å)
C1,2.810,0.774,1.238,558.7,-346.7,32.4
C2,1.760,1.268,0.816,-718.6,661.3,477.4
C3,0.965,1.284,-0.353,-17.8,-110.8,-266.8
C4,0.859,2.623,-1.057,9.8,8.2,9.4
O5,0.191,2.504,-2.293,2.2,-2.3,6.8
O6,-0.392,0.855,-0.183,25.4,10.6,29.0
C7,-0.538,-0.452,0.177,4.1,-6.7,4.0
C8,-1.730,-1.039,0.242,-3.9,3.7,-1.8
C9,-1.888,-2.468,0.643,3.4,-3.0,0.1
N10,-2.512,-3.224,-0.444,-0.4,1.3,0.7
H11,3.289,0.137,0.505,69.0,-37.8,14.9
H12,3.302,0.889,2.193,-31.1,18.3,-4.7
H13,1.184,2.022,1.706,135.6,-185.5,-227.9
H14,1.485,0.577,-1.005,-31.4,-8.6,-75.4
H15,0.351,3.331,-0.395,0.5,-2.2,2.8
H16,1.859,3.001,-1.265,-1.6,-0.3,-0.3
H17,-0.641,2.059,-2.113,-0.3,0.4,0.1
H18,0.379,-0.976,0.428,-3.0,0.1,-0.4
H19,-2.621,-0.482,-0.022,1.2,-0.8,0.7
H20,-0.912,-2.862,0.954,-2.2,1.0,-1.0
H21,-2.551,-2.538,1.507,0.1,0.4,0.2
H22,-2.643,-4.190,-0.175,-0.3,-0.2,0.2
H23,-1.909,-3.218,-1.256,0.5,-0.5,-0.3

CSCC(=O)CN[N+](=O)[O-]

Energy above the relaxed shape: 30.4 kJ/mol

atom,x (Å),y (Å),z (Å),Fx (kJ/mol/Å),Fy (kJ/mol/Å),Fz (kJ/mol/Å)
C1,-0.087,2.438,0.609,-134.7,-36.8,-235.8
S2,-1.651,1.485,0.787,59.6,66.6,-14.1
C3,-0.961,0.053,1.602,-118.2,-93.6,64.0
C4,0.042,-0.642,0.735,-215.3,-12.1,-104.6
O5,1.207,-0.602,0.924,225.9,7.6,54.7
C6,-0.507,-1.381,-0.499,-24.0,-131.6,78.2
N7,0.524,-1.799,-1.411,125.4,-99.7,12.4
N8,1.201,-0.737,-2.018,272.5,-212.6,23.0
O9,0.639,0.294,-2.079,-151.4,238.2,-30.0
O10,2.353,-0.962,-2.431,-133.2,-23.1,36.5
H11,-0.368,3.405,0.173,9.3,-30.7,15.6
H12,0.360,2.574,1.529,86.5,23.4,184.9
H13,0.573,1.912,-0.094,-15.0,23.7,27.5
H14,-1.854,-0.611,1.788,86.0,48.4,-18.0
H15,-0.522,0.302,2.565,9.6,7.0,-2.0
H16,-1.276,-0.832,-1.012,-14.5,38.1,-16.1
H17,-0.996,-2.329,-0.146,40.4,73.9,-19.6
H18,1.254,-2.459,-1.032,-109.0,113.2,-56.6

FC(F)(F)[C@@H]1C=C[C@@H](F)C=C1

Energy above the relaxed shape: 17.9 kJ/mol

atom,x (Å),y (Å),z (Å),Fx (kJ/mol/Å),Fy (kJ/mol/Å),Fz (kJ/mol/Å)
F1,3.075,0.005,0.123,-21.2,19.1,-24.7
C2,2.014,0.231,-0.676,17.6,-69.2,-30.7
F3,2.376,-0.118,-1.931,-0.4,7.8,37.5
F4,1.772,1.527,-0.691,-3.7,39.0,11.6
C5,0.830,-0.603,-0.220,-20.1,-48.7,75.4
C6,-0.341,-0.499,-1.157,40.3,31.2,53.0
C7,-1.512,0.010,-0.784,-9.1,-1.4,-71.9
C8,-1.818,0.517,0.580,-28.9,-101.5,-59.2
F9,-2.995,-0.137,0.979,-8.0,27.2,18.7
C10,-0.773,0.258,1.568,316.9,-157.1,-121.9
C11,0.458,-0.269,1.214,-180.1,95.8,21.2
H12,1.227,-1.642,-0.224,-21.6,46.1,-9.6
H13,-0.162,-0.814,-2.162,-6.8,-15.1,-42.8
H14,-2.314,0.090,-1.526,22.5,-4.3,39.4
H15,-2.024,1.557,0.516,-47.7,98.7,10.5
H16,-0.964,0.432,2.585,-34.2,31.0,104.5
H17,1.215,-0.434,1.975,-15.5,1.6,-10.9

CC(=O)C[C@H](OC(C)=O)c1ccc(N)cc1

Energy above the relaxed shape: 204.9 kJ/mol

atom,x (Å),y (Å),z (Å),Fx (kJ/mol/Å),Fy (kJ/mol/Å),Fz (kJ/mol/Å)
C1,-0.071,-4.075,-1.691,-12.4,-25.7,150.6
C2,-0.448,-3.088,-0.561,-180.3,-74.2,46.4
O3,-1.353,-3.345,0.251,181.2,52.5,-150.1
C4,0.336,-1.767,-0.504,109.8,-274.4,-151.6
C5,-0.371,-0.736,0.229,-26.1,214.3,304.8
O6,-1.561,-0.308,-0.501,768.9,-429.2,-534.0
C7,-2.489,0.168,0.078,-605.3,315.4,211.7
C8,-3.626,0.484,-0.815,-47.7,133.5,-29.4
O9,-2.517,0.373,1.235,-25.2,74.4,408.4
C10,0.567,0.476,0.456,-62.8,-28.0,36.6
C11,1.154,1.143,-0.597,41.2,128.1,132.7
C12,1.966,2.300,-0.263,-59.2,-177.4,-569.1
C13,2.198,2.666,0.991,94.0,179.5,107.0
N14,3.099,3.732,1.169,-80.9,-80.0,590.1
C15,1.570,2.017,2.059,112.5,89.2,-97.6
C16,0.808,0.965,1.757,-291.9,-328.9,192.0
H17,1.018,-4.236,-1.624,-38.5,4.7,-43.6
H18,-0.600,-5.029,-1.538,29.9,37.6,16.9
H19,-0.392,-3.715,-2.653,24.4,43.8,-33.6
H20,1.316,-2.097,-0.010,-113.6,88.3,-46.6
H21,0.588,-1.493,-1.564,-13.5,-2.7,95.6
H22,-0.753,-1.098,1.252,64.8,39.1,-154.1
H23,-4.479,0.926,-0.284,52.1,-16.8,-0.3
H24,-3.274,1.200,-1.584,-34.0,-62.8,12.1
H25,-3.919,-0.454,-1.211,-45.0,-64.2,-93.6
H26,0.886,0.812,-1.583,38.3,31.8,-49.2
H27,2.449,2.846,-1.187,-84.1,-89.9,208.3
H28,2.850,4.256,2.091,82.6,-121.6,-211.0
H29,3.134,4.389,0.491,-4.8,201.8,-273.7
H30,1.715,2.348,3.045,12.9,30.3,105.6
H31,0.248,0.412,2.637,112.6,111.3,-181.2

O=[N+]([O-])c1ccc(COCOCCCl)cc1

Energy above the relaxed shape: 631.9 kJ/mol

atom,x (Å),y (Å),z (Å),Fx (kJ/mol/Å),Fy (kJ/mol/Å),Fz (kJ/mol/Å)
O1,-0.020,-3.792,4.135,-25.4,-133.4,-68.6
N2,0.384,-2.647,3.983,-158.0,-312.1,293.0
O3,0.636,-1.987,4.959,90.4,190.1,46.4
C4,0.427,-2.176,2.711,281.6,815.2,135.9
C5,0.154,-2.731,1.606,27.9,-650.1,-413.4
C6,0.467,-2.226,0.305,-310.5,-847.3,294.1
C7,0.652,-1.028,0.319,317.5,1286.3,-394.7
C8,0.830,-0.272,-1.083,686.3,-103.3,-185.1
O9,-0.067,-0.423,-2.127,-268.6,176.6,320.2
C10,-1.162,0.232,-1.437,-702.3,-713.1,-174.9
O11,-1.220,1.461,-1.144,100.7,666.7,-116.7
C12,-1.166,2.259,-2.341,574.6,161.9,-71.2
C13,-0.569,3.645,-1.996,-312.6,320.9,34.9
Cl14,1.128,3.837,-1.351,-120.0,-62.5,-56.1
C15,1.005,-0.177,1.435,-74.0,-201.0,-172.7
C16,0.942,-0.781,2.615,-110.5,-7.8,247.1
H17,0.063,-3.820,1.662,-77.6,22.4,-2.0
H18,0.302,-2.841,-0.522,-12.6,-63.6,-115.9
H19,1.189,0.873,-1.015,-82.8,-247.0,31.6
H20,1.750,-0.879,-1.762,-130.9,168.3,267.1
H21,-1.619,-0.177,-0.373,196.1,-50.8,-239.8
H22,-2.051,0.020,-2.193,132.5,-8.6,112.7
H23,-1.974,2.448,-3.029,-111.5,-63.9,58.2
H24,-0.249,1.947,-3.038,-201.6,-52.5,122.3
H25,-0.708,4.372,-2.935,70.0,-173.5,179.2
H26,-1.307,4.171,-1.209,183.1,-110.0,-130.7
H27,1.343,0.805,1.236,3.3,78.0,11.9
H28,1.038,-0.137,3.500,35.2,-85.9,-12.9

C=C/C=C\C(=O)[Si](C)(C)C

Energy above the relaxed shape: 568.2 kJ/mol

atom,x (Å),y (Å),z (Å),Fx (kJ/mol/Å),Fy (kJ/mol/Å),Fz (kJ/mol/Å)
C1,4.078,1.879,1.580,-603.5,-95.6,-511.8
C2,2.898,1.589,0.906,-26.8,-311.2,304.3
C3,1.941,0.530,1.666,129.1,52.8,54.2
C4,0.813,-0.074,1.128,650.7,572.8,-221.0
C5,0.303,0.418,-0.168,-776.0,-1050.1,925.1
O6,0.684,1.063,-0.956,604.7,898.5,-972.0
Si7,-1.430,-0.512,-0.660,182.1,-357.5,-36.7
C8,-0.921,-1.560,-2.334,-64.5,292.7,239.6
C9,-2.593,0.740,-1.014,-339.3,188.7,-359.9
C10,-2.175,-1.892,0.609,1569.0,658.1,289.0
H11,4.559,2.626,1.176,326.0,329.6,-158.9
H12,4.162,1.537,2.475,98.6,-187.0,519.5
H13,2.568,1.792,-0.102,37.2,56.7,11.6
H14,2.297,0.296,2.801,-89.3,48.0,-270.7
H15,0.254,-0.585,1.711,-365.8,-360.6,332.7
H16,-0.147,-2.230,-2.161,95.3,-163.7,58.5
H17,-0.462,-0.819,-2.956,-31.2,47.1,-89.1
H18,-1.843,-1.968,-2.651,-60.2,-54.7,-82.9
H19,-2.291,1.534,-1.737,60.9,-33.4,69.3
H20,-3.018,1.256,-0.184,-28.9,24.0,75.8
H21,-3.495,0.395,-1.683,123.9,-0.6,149.9
H22,-1.232,-2.477,0.645,-115.0,-50.7,3.6
H23,-2.906,-2.184,0.276,-1302.3,-583.4,-552.9
H24,-2.170,-1.306,1.454,-74.9,79.5,222.9

C#CCOCOC

Energy above the relaxed shape: 89.7 kJ/mol

atom,x (Å),y (Å),z (Å),Fx (kJ/mol/Å),Fy (kJ/mol/Å),Fz (kJ/mol/Å)
C1,0.308,2.666,1.961,-6.1,165.3,45.1
C2,0.523,1.524,1.677,-12.9,-106.7,-23.1
C3,0.650,0.115,1.323,293.1,-28.2,-105.6
O4,1.094,-0.100,-0.078,-165.4,117.8,75.9
C5,0.079,0.354,-0.969,-147.9,-234.8,166.9
O6,-1.148,-0.570,-0.904,154.5,334.8,29.6
C7,-0.903,-1.829,-1.410,540.4,46.1,139.3
H8,0.191,3.709,2.242,5.6,-83.9,-24.9
H9,1.439,-0.412,1.894,-22.9,64.9,-12.0
H10,-0.200,-0.455,1.480,-195.0,-61.8,20.9
H11,-0.297,1.357,-0.777,-4.0,-20.4,31.9
H12,0.543,0.284,-1.903,33.2,-18.9,-160.5
H13,-0.452,-1.741,-2.396,-28.2,-32.0,-43.5
H14,-0.001,-2.306,-0.738,-230.7,37.6,-142.2
H15,-1.794,-2.314,-1.385,-213.7,-179.8,2.1